# Bond strengths, computed (isolated molecules, 298.15 K, some bonds left out, ±0.7 kcal/mol)

## COC(=O)C1CCCC(C(CCO)Cc2nnon2)C1

bond	radicals formed	bond dissociation enthalpy (kcal/mol)
C-O	methyl radical, [CH3] + [O]C(=O)C1CCCC(C(CCO)Cc2nnon2)C1	88.6
C-O	methoxy radical, C[O] + O=[C]C1CCCC(C(CCO)Cc2nnon2)C1	101.5
C-C	CO[C]=O + OCCC(Cc1nnon1)C1C[CH]CCC1	93.8
C-C	COC(=O)C1C[CH]CCC1 + OCC[CH]Cc1nnon1	86.6
C-C	COC(=O)C1CCCC([CH]Cc2nnon2)C1 + [CH2]CO	87.5
C-C	[CH2]C(Cc1nnon1)C1CCCC(C(=O)OC)C1 + [CH2]O	86.0
C-O	[CH2]CC(Cc1nnon1)C1CCCC(C(=O)OC)C1 + hydroxyl radical, [OH]	93.6
C-C	COC(=O)C1CCCC([CH]CCO)C1 + [CH2]c1nnon1	80.4
C-C	[CH2]C(CCO)C1CCCC(C(=O)OC)C1 + [c]1nnon1	118.3
C-H	[CH2]OC(=O)C1CCCC(C(CCO)Cc2nnon2)C1 + hydrogen atom, [H]	99.9
C-H	COC(=O)[C]1CCCC(C(CCO)Cc2nnon2)C1 + hydrogen atom, [H]	91.9
C-H	COC(=O)C1[CH]CCC(C(CCO)Cc2nnon2)C1 + hydrogen atom, [H]	100.1
C-H	COC(=O)C1C[CH]CC(C(CCO)Cc2nnon2)C1 + hydrogen atom, [H]	99.4
C-H	COC(=O)C1CC[CH]C(C(CCO)Cc2nnon2)C1 + hydrogen atom, [H]	98.7
C-H	COC(=O)C1CCC[C](C(CCO)Cc2nnon2)C1 + hydrogen atom, [H]	96.6
C-H	COC(=O)C1CCCC([C](CCO)Cc2nnon2)C1 + hydrogen atom, [H]	94.9
C-H	COC(=O)C1CCCC(C([CH]CO)Cc2nnon2)C1 + hydrogen atom, [H]	99.1
C-H	COC(=O)C1CCCC(C(C[CH]O)Cc2nnon2)C1 + hydrogen atom, [H]	94.6
O-H	COC(=O)C1CCCC(C(CC[O])Cc2nnon2)C1 + hydrogen atom, [H]	105.4
C-H	COC(=O)C1CCCC(C([CH]c2nnon2)CCO)C1 + hydrogen atom, [H]	92.6
C-H	COC(=O)C1[CH]C(C(CCO)Cc2nnon2)CCC1 + hydrogen atom, [H]	99.7

## COC(=O)C1CCCCCC(N(C)C)N1

bond	radicals formed	bond dissociation enthalpy (kcal/mol)
C-O	methyl radical, [CH3] + CN(C)C1CCCCCC(C([O])=O)N1	87.3
C-O	methoxy radical, C[O] + CN(C)C1CCCCCC([C]=O)N1	100.2
C-C	CO[C]=O + CN(C)C1CCCCC[CH]N1	85.5
C-N	COC(=O)C1CCCCC[CH]N1 + C[N]C	73.0
C-N	C[N]C1CCCCCC(C(=O)OC)N1 + methyl radical, [CH3]	77.6
C-H	COC(=O)[C]1CCCCCC(N(C)C)N1 + hydrogen atom, [H]	75.3
C-H	COC(=O)C1[CH]CCCCC(N(C)C)N1 + hydrogen atom, [H]	95.6
C-H	COC(=O)C1C[CH]CCCC(N(C)C)N1 + hydrogen atom, [H]	97.4
C-H	COC(=O)C1CC[CH]CCC(N(C)C)N1 + hydrogen atom, [H]	96.1
C-H	COC(=O)C1CCC[CH]CC(N(C)C)N1 + hydrogen atom, [H]	96.4
C-H	COC(=O)C1CCCC[CH]C(N(C)C)N1 + hydrogen atom, [H]	96.1
C-H	COC(=O)C1CCCCC[C](N(C)C)N1 + hydrogen atom, [H]	91.0
C-H	[CH2]N(C)C1CCCCCC(C(=O)OC)N1 + hydrogen atom, [H]	94.8
N-H	COC(=O)C1CCCCCC(N(C)C)[N]1 + hydrogen atom, [H]	96.7

## COC(=O)C1CCCOC1N(C)c1ccccc1

bond	radicals formed	bond dissociation enthalpy (kcal/mol)
C-O	methyl radical, [CH3] + CN(c1ccccc1)C1OCCCC1C([O])=O	85.0
C-O	methoxy radical, C[O] + CN(c1ccccc1)C1OCCCC1[C]=O	101.9
C-C	CO[C]=O + CN(c1ccccc1)C1[CH]CCCO1	94.6
C-N	COC(=O)C1[CH]OCCC1 + C[N]c1ccccc1	73.4
C-N	COC(=O)C1CCCOC1[N]c1ccccc1 + methyl radical, [CH3]	72.2
C-N	C[N]C1OCCCC1C(=O)OC + phenyl radical, [c]1ccccc1	96.4
C-H	[CH2]OC(=O)C1CCCOC1N(C)c1ccccc1 + hydrogen atom, [H]	99.6
C-H	COC(=O)[C]1CCCOC1N(C)c1ccccc1 + hydrogen atom, [H]	95.2
C-H	COC(=O)C1[CH]CCOC1N(C)c1ccccc1 + hydrogen atom, [H]	100.1
C-H	COC(=O)C1C[CH]COC1N(C)c1ccccc1 + hydrogen atom, [H]	100.4
C-H	COC(=O)C1CC[CH]OC1N(C)c1ccccc1 + hydrogen atom, [H]	96.6
C-H	COC(=O)C1CCCO[C]1N(C)c1ccccc1 + hydrogen atom, [H]	92.9
C-H	[CH2]N(c1ccccc1)C1OCCCC1C(=O)OC + hydrogen atom, [H]	92.8
C-H	COC(=O)C1CCCOC1N(C)c1[c]cccc1 + hydrogen atom, [H]	112.0
C-H	COC(=O)C1CCCOC1N(C)c1c[c]ccc1 + hydrogen atom, [H]	112.1
C-H	COC(=O)C1CCCOC1N(C)c1cc[c]cc1 + hydrogen atom, [H]	113.4